Vibrations, computed (gas phase, harmonic)

COC(=O)[C@@H]1C(=O)N[C@H]1B(O)O, C5H8BNO5:

Frequencies (harmonic, cm-1): 37, 50, 65, 97, 118, 153, 169, 206, 229, 303, 349, 393, 457, 470, 530, 572, 613, 654, 672, 688, 755, 815, 844, 937, 958, 971, 1003, 1034, 1048, 1084, 1162, 1176, 1186, 1199, 1224, 1253, 1279, 1361, 1376, 1417, 1472, 1481, 1497, 1507, 1792, 1863, 3070, 3096, 3127, 3155, 3187, 3597, 3822, 3853
Zero-point energy: 4.056 eV
Entropy at 298.15 K (vibrations below 60 cm^-1 counted as 60): 462.6 J/(mol K)
Rotational constants (GHz): 1.407, 0.612, 0.485

COC(=O)[C@@H]1C(=O)N[C@@H]1C#N, C6H6N2O3:

Frequencies (harmonic, cm-1): 45, 60, 72, 110, 140, 166, 220, 262, 291, 370, 384, 492, 512, 550, 602, 726, 741, 834, 848, 894, 984, 1005, 1073, 1092, 1161, 1184, 1187, 1222, 1263, 1302, 1324, 1382, 1389, 1481, 1498, 1505, 1804, 1886, 2294, 3072, 3091, 3152, 3159, 3193, 3628
Zero-point energy: 3.326 eV
Entropy at 298.15 K (vibrations below 60 cm^-1 counted as 60): 433.8 J/(mol K)
Rotational constants (GHz): 1.367, 1.117, 0.803

COC(=O)[C@@H]1C(=O)N[C@@H]1C1CC1, C8H11NO3:

Frequencies (harmonic, cm-1): 22, 57, 70, 112, 131, 159, 185, 214, 277, 288, 355, 380, 409, 476, 520, 603, 727, 749, 786, 833, 839, 852, 919, 937, 951, 971, 997, 1035, 1054, 1080, 1089, 1147, 1160, 1186, 1191, 1198, 1205, 1220, 1225, 1243, 1281, 1332, 1387, 1394, 1459, 1475, 1480, 1496, 1508, 1520, 1789, 1865, 3037, 3068, 3139, 3142, 3147, 3151, 3184, 3203, 3231, 3244, 3625
Zero-point energy: 5.084 eV
Entropy at 298.15 K (vibrations below 60 cm^-1 counted as 60): 455.5 J/(mol K)
Rotational constants (GHz): 1.146, 0.802, 0.530

COC(=O)[C@@H]1C(=O)N[C@H]1C1CC1, C8H11NO3:

Frequencies (harmonic, cm-1): 35, 53, 70, 93, 122, 151, 180, 203, 269, 319, 339, 369, 415, 454, 545, 605, 694, 747, 788, 815, 838, 877, 930, 937, 958, 976, 1004, 1043, 1056, 1082, 1093, 1136, 1146, 1182, 1186, 1197, 1204, 1221, 1224, 1242, 1277, 1324, 1382, 1392, 1460, 1475, 1481, 1497, 1507, 1520, 1787, 1862, 3069, 3072, 3132, 3145, 3149, 3153, 3163, 3186, 3233, 3246, 3625
Zero-point energy: 5.080 eV
Entropy at 298.15 K (vibrations below 60 cm^-1 counted as 60): 459.2 J/(mol K)
Rotational constants (GHz): 1.405, 0.627, 0.485